Distorted molecules: calculated positions (nm) and forces (kJ/mol/nm, ±9); atoms in the order of the SMILES, hydrogens last

# C=C(C)C/N=C/CC(=O)O

Energy above the relaxed shape: 78.1 kJ/mol

{"atoms": ["C", "C", "C", "C", "N", "C", "C", "C", "O", "O", "H", "H", "H", "H", "H", "H", "H", "H", "H", "H", "H"],
 "positions": [[-0.2952, -0.0516, 0.0149], [-0.1937, 0.0166, -0.0382], [-0.1695, 0.0255, -0.1858], [-0.0977, 0.0913, 0.0504], [0.0388, 0.0456, 0.0287], [0.1014, -0.0062, 0.1261], [0.2411, -0.0585, 0.1148], [0.3188, -0.0408, -0.0155], [0.4337, -0.0751, -0.0217], [0.2728, 0.007, -0.1252], [-0.31, -0.0564, 0.1219], [-0.3663, -0.1038, -0.0476], [-0.1688, 0.1298, -0.2183], [-0.0726, -0.0167, -0.2121], [-0.2466, -0.0276, -0.2412], [-0.1002, 0.1974, 0.0246], [-0.1268, 0.0804, 0.1553], [0.0542, -0.0159, 0.2244], [0.2398, -0.1658, 0.1356], [0.3023, -0.0152, 0.1941], [0.1629, 0.0351, -0.0909]],
 "forces": [[25.0, 18.0, -4.0], [-31.0, -28.0, -28.0], [-27.0, 20.0, -1.0], [-75.0, 47.0, -103.0], [565.0, -111.0, -275.0], [59.0, -64.0, 90.0], [-190.0, 122.0, -219.0], [2072.0, -777.0, 269.0], [1256.0, -821.0, 1422.0], [-6618.0, 2134.0, 359.0], [-2.0, -3.0, 7.0], [1.0, 1.0, 1.0], [1.0, -18.0, 2.0], [12.0, -7.0, -2.0], [18.0, 9.0, 11.0], [-2.0, 16.0, 0.0], [49.0, -7.0, -23.0], [-20.0, 17.0, -29.0], [4.0, 27.0, -34.0], [5.0, 14.0, -58.0], [2897.0, -588.0, -1384.0]]}

# CS(=O)(=O)[C@H]1C(=O)NC(=O)[C@H]1C(F)(F)F

Energy above the relaxed shape: 31.9 kJ/mol

{"atoms": ["C", "S", "O", "O", "C", "C", "O", "N", "C", "O", "C", "C", "F", "F", "F", "H", "H", "H", "H", "H", "H"],
 "positions": [[0.2209, 0.1079, -0.1418], [0.0534, 0.108, -0.0943], [0.0371, 0.1993, 0.0145], [-0.0264, 0.1224, -0.2135], [0.0275, -0.0547, -0.0253], [0.1164, -0.0656, 0.1038], [0.2377, -0.078, 0.1063], [0.0345, -0.0566, 0.2098], [-0.1019, -0.0496, 0.1809], [-0.187, -0.0236, 0.2584], [-0.1075, -0.084, 0.0288], [-0.2344, -0.0329, -0.0347], [-0.2528, 0.101, -0.0284], [-0.3414, -0.0936, 0.0192], [-0.2308, -0.0683, -0.1686], [0.2895, 0.0891, -0.0542], [0.2383, 0.2089, -0.1781], [0.2378, 0.0344, -0.2155], [0.0614, -0.124, -0.1011], [0.0722, -0.0463, 0.2989], [-0.1225, -0.1942, 0.027]],
 "forces": [[1166.0, 372.0, 1690.0], [-782.0, 815.0, -642.0], [-68.0, 167.0, 235.0], [544.0, -262.0, 710.0], [1448.0, -201.0, 371.0], [1311.0, -182.0, -1493.0], [-1088.0, 145.0, -7.0], [-899.0, -138.0, -688.0], [1341.0, 46.0, -1107.0], [-903.0, 13.0, 482.0], [-1844.0, -661.0, 1259.0], [-565.0, 481.0, -1753.0], [192.0, -1421.0, 98.0], [618.0, 452.0, -245.0], [-259.0, 398.0, 1437.0], [-921.0, 166.0, -808.0], [-59.0, -26.0, -187.0], [132.0, -638.0, -932.0], [10.0, -246.0, -55.0], [464.0, 183.0, 1665.0], [161.0, 535.0, -29.0]]}